## Electron affinities of radicals, calculated (gas phase, 298.15 K, ±0.5 kcal/mol)

| radical | anion | electron affinity (kcal/mol) |
| --- | --- | --- |
| CN(C)C[N]c1cccc(F)c1 | CN(C)C[N-]c1cccc(F)c1 | 46.7 |